# Enthalpies of isomers, calculated (gas phase, 298.15 K)

## C8H19N3O2S (±1 kJ/mol)

isomer: relative enthalpy (kJ/mol)
C[C@@H]1CCNC[C@](CN)(S(N)(=O)=O)C1: 0
C[C@@H]1CCNC[C@@](CN)(S(N)(=O)=O)C1: 7

## C13H19N5O2 (±1.3 kJ/mol)

CC(C)c1cccc(N[C@@H](CO)[C@H](O)c2nnn[nH]2)c1: 0
CC(C)c1cccc(N[C@@H](CO)[C@@H](O)c2nnn[nH]2)c1: 7

## C13H17NOS (±1.1 kJ/mol)

COc1ncccc1CC[C@@]12C[C@@H](C)[C@@H]1S2: 0
COc1ncccc1CC[C@@]12C[C@H](C)[C@@H]1S2: 0

## C12H13F3O (±1.1 kJ/mol)

OCC/C=C/Cc1ccc(C(F)(F)F)cc1: 0
OCC/C=C\Cc1ccc(C(F)(F)F)cc1: 1

## C11H15NO3S (±1.1 kJ/mol)

CN(/C=C\Oc1ccccc1)CS(C)(=O)=O: 0
CN(/C=C/Oc1ccccc1)CS(C)(=O)=O: 3

## C16H29N2O4P (±4 kJ/mol)

CC(=O)[C@@H]1N(C(C)(C)CC(=O)O)C[C@@H](/C=N\O)C[C@@]1(C)P(C)C: 0
CC(=O)[C@@H]1CCC[C@@H](O[C@@H]([C@@H]2C[C@@H]([N+](=O)[O-])CCN2)P(C)C)C1: 126